# Calculated bond dissociation enthalpies of CC(=O)C1COC(C(C)(C)C)C1 (isolated molecules, 298.15 K, ±0.02 eV)

| bond | radicals formed | bond dissociation enthalpy (eV) |
| --- | --- | --- |
| C-H | [CH2]C(C)(C)C1CC(C(C)=O)CO1 + [H] | 4.413 |
| C-H | CC(=O)C1[CH]C(C(C)(C)C)OC1 + [H] | 4.250 |
| C-H | [CH2]C(=O)C1COC(C(C)(C)C)C1 + [H] | 4.153 |
| C-H | CC(=O)C1CO[C](C(C)(C)C)C1 + [H] | 4.043 |
| C-H | CC(=O)C1[CH]OC(C(C)(C)C)C1 + [H] | 4.000 |
| C-H | CC(=O)[C]1COC(C(C)(C)C)C1 + [H] | 3.817 |
| C-C | C[C](C)C1CC(C(C)=O)CO1 + [CH3] | 3.814 |
| C-C | [CH3] + CC(C)(C)C1CC([C]=O)CO1 | 3.648 |
| C-C | CC(=O)C1C[CH]OC1 + C[C](C)C | 3.615 |
| C-C | C[C]=O + CC(C)(C)C1C[CH]CO1 | 3.515 |